# Reaction thermochemistry, computed (isolated molecules, 298.15 K, ±0.6 kcal/mol)

reaction	type	reaction enthalpy (kcal/mol)
Nc1ncc[nH]1 + nitric acid (O[N+](=O)[O-]) ⇌ Nc1ncc([N+](=O)[O-])[nH]1 + water (O)	nitration of the aromatic ring with nitric acid	-30.2